Bond dissociation enthalpy by substituent, calculated (isolated molecules, 298.15 K, machine-learned potential, ±0.03 eV):

substituent: molecule; product; bond dissociation enthalpy (eV)
methylsulfonyl: CS(=O)(=O)C(c1ccccc1)c1ccc(F)cc1; CS(=O)(=O)C(c1[c]cccc1)c1ccc(F)cc1 + [H]; 4.855
fluoromethyl: FCC(c1ccccc1)c1ccc(F)cc1; FCC(c1[c]cccc1)c1ccc(F)cc1 + [H]; 4.856
H: Fc1ccc(Cc2ccccc2)cc1; Fc1ccc(Cc2[c]cccc2)cc1 + [H]; 4.883
carboxy: O=C(O)C(c1ccccc1)c1ccc(F)cc1; O=C(O)C(c1[c]cccc1)c1ccc(F)cc1 + [H]; 4.889
methoxycarbonyl: COC(=O)C(c1ccccc1)c1ccc(F)cc1; COC(=O)C(c1[c]cccc1)c1ccc(F)cc1 + [H]; 4.892
acetoxy: CC(=O)OC(c1ccccc1)c1ccc(F)cc1; CC(=O)OC(c1[c]cccc1)c1ccc(F)cc1 + [H]; 4.899